Conformers of COC(=O)[C@@H](CO)CCO (calculated, gas phase, atoms numbered as in the SMILES, hydrogens last, from a machine-learned potential, ±0.4 kJ/mol)

conformer  shape                                                                                                                                                      ΔE (kJ/mol)
1          C1-O2-C3-O4 4°; O2-C3-C5-C6 67°; C3-C5-C6-O7 43°; C5-C6-O7-H17 46°; C3-C5-C8-C9 -85°; hydrogen bond O7-H···O10 1.86 Å; hydrogen bond O10-H···O4 1.95 Å     0.00
2          C1-O2-C3-O4 -5°; O2-C3-C5-C6 -178°; C3-C5-C6-O7 52°; C5-C6-O7-H17 -70°; C3-C5-C8-C9 -75°; hydrogen bond O7-H···O4 2.03 Å; hydrogen bond O10-H···O7 2.08 Å  2.10
3          C1-O2-C3-O4 -1°; O2-C3-C5-C6 152°; C3-C5-C6-O7 69°; C5-C6-O7-H17 -58°; C3-C5-C8-C9 -168°; hydrogen bond O7-H···O4 2.10 Å; hydrogen bond O10-H···O7 1.92 Å  3.30
4          C1-O2-C3-O4 -2°; O2-C3-C5-C6 154°; C3-C5-C6-O7 -54°; C5-C6-O7-H17 75°; C3-C5-C8-C9 77°; hydrogen bond O7-H···O4 2.29 Å                                     8.69
5          C1-O2-C3-O4 3°; O2-C3-C5-C6 -25°; C3-C5-C6-O7 -55°; C5-C6-O7-H17 75°; C3-C5-C8-C9 68°; hydrogen bond O10-H···O4 1.99 Å                                     10.18